## Calculated enthalpies of isomers (isolated molecules, 298.15 K)

### C10H9N3S2 (±0.7 kcal/mol)

isomer	relative enthalpy (kcal/mol)
CSc1cnc(/C=C/c2cncs2)cn1	9.7
Sc1cccnc1SCc1cncnc1	0.6
S=C(Nc1ccncc1)Nc1cccs1	0.0

### C12H17F3N2 (±0.3 kcal/mol)

isomer	relative enthalpy (kcal/mol)
FC#C[C@H]1CCCC[C@@H]2CCN[C@@]2(C(F)F)N1	6.9
FC#C[C@H]1CCCC[C@H]2CCN[C@@]2(C(F)F)N1	3.1
FC#C[C@H]1CCCC[C@@H]2CCN[C@]2(C(F)F)N1	2.2
FC#C[C@H]1CCCC[C@H]2CCN[C@]2(C(F)F)N1	0.0

### C9H10OS2 (±0.5 kcal/mol)

isomer	relative enthalpy (kcal/mol)
C[S@](=O)[C@@H]1[C@H]2[C@H](c3cccs3)[C@H]21	63.3
C[S@](=O)C1=C[C@H](c2cccs2)C1	47.2
C=C[C@H](O)S/C=C/c1cccs1	23.5
c1ccc(O[C@H]2CSCS2)cc1	0.0

### C7H14N2O (±0.2 kcal/mol)

isomer	relative enthalpy (kcal/mol)
CN(/C=C\[C@H]1CO1)CCN	3.0
CN(/C=C/[C@H]1CO1)CCN	0.0